## Computed bonds broken and formed (isolated molecules, 298.15 K, bond dissociation enthalpies in kJ/mol, ±2 kJ/mol)

CC(N)Cc1ccccc1 + chloromethane, CCl -> ethane, CC + NC(Cl)Cc1ccccc1
Broken: C-C in CC(N)Cc1ccccc1 350.2, C-Cl in chloromethane, CCl 349.7
Formed: C-C in ethane, CC 376.5, C-Cl in NC(Cl)Cc1ccccc1 346.9
ΔH = 699.9 - 723.4 = -23.5 kJ/mol

CC(N)N(C)C + hydrogen fluoride, F -> CN(C)C(N)F + methane, C
Broken: C-C in CC(N)N(C)C 344.7, F-H in hydrogen fluoride, F 570.3
Formed: C-F in CN(C)C(N)F 487.5, C-H in methane, C 438.0
ΔH = 915.0 - 925.5 = -10.5 kJ/mol

CC(N)Oc1ccccc1 + water, O -> NC(O)Oc1ccccc1 + methane, C
Broken: C-C in CC(N)Oc1ccccc1 371.9, O-H in water, O 496.4
Formed: C-O in NC(O)Oc1ccccc1 422.0, C-H in methane, C 438.0
ΔH = 868.3 - 860.0 = 8.3 kJ/mol

CC(N)[N+](=O)[O-] + hydrogen peroxide, OO -> CC(N)(O)[N+](=O)[O-] + water, O
Broken: C-H in CC(N)[N+](=O)[O-] 346.7, O-O in hydrogen peroxide, OO 209.5
Formed: C-O in CC(N)(O)[N+](=O)[O-] 357.1, H-O in water, O 496.4
ΔH = 556.2 - 853.5 = -297.3 kJ/mol

CC(N)[Si](C)(C)C + hydrogen sulfide, S -> C[Si](C)(C)C(N)CS + hydrogen, [H][H]
Broken: C-H in CC(N)[Si](C)(C)C 411.6, S-H in hydrogen sulfide, S 380.5
Formed: C-S in C[Si](C)(C)C(N)CS 306.8, H-H in hydrogen, [H][H] 435.4
ΔH = 792.1 - 742.2 = 49.9 kJ/mol

CC(N)c1ccc(Cl)cc1 + methane, C -> Cc1ccc(C(C)N)cc1 + hydrogen chloride, Cl
Broken: C-Cl in CC(N)c1ccc(Cl)cc1 406.9, C-H in methane, C 438.0
Formed: C-C in Cc1ccc(C(C)N)cc1 431.6, Cl-H in hydrogen chloride, Cl 431.1
ΔH = 844.9 - 862.7 = -17.8 kJ/mol

CC(N)c1ccc(N)cc1 + methane, C -> methylamine, CN + CCc1ccc(N)cc1
Broken: N-C in CC(N)c1ccc(N)cc1 308.6, C-H in methane, C 438.0
Formed: N-C in methylamine, CN 352.4, C-H in CCc1ccc(N)cc1 362.4
ΔH = 746.6 - 714.8 = 31.8 kJ/mol

CC(N)c1ccc([N+](=O)[O-])cc1 + hydrogen sulfide, S -> methanethiol, CS + NCc1ccc([N+](=O)[O-])cc1
Broken: C-C in CC(N)c1ccc([N+](=O)[O-])cc1 289.5, S-H in hydrogen sulfide, S 380.5
Formed: C-S in methanethiol, CS 311.1, C-H in NCc1ccc([N+](=O)[O-])cc1 325.4
ΔH = 670.0 - 636.5 = 33.5 kJ/mol